## Calculated bonds broken and formed (gas phase, 298.15 K, bond dissociation enthalpies in kJ/mol, from a machine-learned potential, ±2 kJ/mol)

O=[N+]([O-])C=NCC(F)(F)F + chlorine, ClCl → O=[N+]([O-])C=NC(Cl)C(F)(F)F + hydrogen chloride, Cl; broken C-H in O=[N+]([O-])C=NCC(F)(F)F 374.1, Cl-Cl in chlorine, ClCl 242.0; formed C-Cl in O=[N+]([O-])C=NC(Cl)C(F)(F)F 278.1, H-Cl in hydrogen chloride, Cl 431.1; ΔH 616.1 - 709.2 = -93.1 kJ/mol

O=[N+]([O-])C=NCc1ccncc1 + hydrogen chloride, Cl → O=[N+]([O-])C=NC(Cl)c1ccncc1 + hydrogen, [H][H]; broken C-H in O=[N+]([O-])C=NCc1ccncc1 322.4, Cl-H in hydrogen chloride, Cl 431.1; formed C-Cl in O=[N+]([O-])C=NC(Cl)c1ccncc1 244.8, H-H in hydrogen, [H][H] 435.4; ΔH 753.5 - 680.2 = 73.3 kJ/mol

O=[N+]([O-])CN=CCO + hydrogen fluoride, F → O=[N+]([O-])CF + N=CCO; broken C-N in O=[N+]([O-])CN=CCO 321.3, F-H in hydrogen fluoride, F 570.3; formed C-F in O=[N+]([O-])CF 455.2, N-H in N=CCO 391.1; ΔH 891.6 - 846.3 = 45.3 kJ/mol

OCC=NCO + water, O → hydrogen peroxide, OO + CN=CCO; broken O-C in OCC=NCO 359.3, O-H in water, O 496.4; formed O-O in hydrogen peroxide, OO 209.5, C-H in CN=CCO 376.2; ΔH 855.7 - 585.7 = 270.0 kJ/mol